Heats of reaction (computed, isolated molecules, 298.15 K, ±3 kJ/mol)

reaction: heat of reaction (kJ/mol), Gibbs energy of reaction (kJ/mol), log10 K
- NCC1CCC(F)CC1 + ClCl = NC(Cl)C1CCC(F)CC1 + Cl: -150.9, -146.9, 25.7
- NCC1CCC(F)CC1 + ClCl = NCC1CCC(F)CC1Cl + Cl: -132.3, -128.8, 22.6
- NCC1CCC(F)CC1 + C = CC1CCC(F)CC1 + CN: 17.6, 9.9, -1.7
- CC(=S)OCCF + ClCl = FCCOC(=S)CCl + Cl: -97.9, -95.0, 16.6
- CC(=S)OCCF + ClCl = CC(=S)OCC(F)Cl + Cl: -125.3, -121.7, 21.3
- CC(=S)OCCF + C = CCF + COC(C)=S: 12.8, 5.0, -0.9
- CC(=S)OCCF + C = CCOC(C)=S + CF: 16.2, 11.0, -1.9
- C=CNC(C=C)N(C)C + O = C=CNC(CCO)N(C)C: -42.4, 6.5, -1.1
- C=CNC(C=C)N(C)C + O = C=CNC(C(C)O)N(C)C: -57.2, -9.9, 1.7
- C=CNC(C=C)N(C)C + Br = C=CNC(C(C)Br)N(C)C: -77.2, -31.5, 5.5
- C=CNC(C=C)N(C)C + C=CC=C = C=CC(NC1CC=CCC1)N(C)C: -150.1, -87.5, 15.3
- C=CNC(C=C)N(C)C + BrBr = C=CNC(C(Br)CBr)N(C)C: -121.7, -72.0, 12.6
- C=CNC(C=C)N(C)C + C = C=CC + C=CNCN(C)C: 16.7, 7.3, -1.3
- C=CNC(C=C)N(C)C + ClCl = C=CNC(C=C)N(C)CCl + Cl: -142.5, -141.2, 24.7
- C=CNC(C=C)N(C)C + Br = C=CC(NCCBr)N(C)C: -53.3, -7.8, 1.4
- O=C(O)C(Cl)Cl + CO = COC(=O)C(Cl)Cl + O: -24.3, -19.7, 3.5
- O=C(O)C(Cl)Cl + C = CC(=O)O + ClCCl: -14.7, -23.5, 4.1
- O=C(O)C(Cl)Cl + O = O=C(O)C(O)Cl + Cl: -22.4, -18.6, 3.3
- O=C(O)C(Cl)Cl = ClCCl + O=C=O: -52.7, -95.0, 16.6
- O=C(O)C(Cl)Cl + CN = CNC(=O)C(Cl)Cl + O: -45.6, -43.4, 7.6
- O=C(O)C(Cl)Cl + ClCl = O=C(O)C(Cl)(Cl)Cl + Cl: -85.8, -82.0, 14.4
- O=C(O)C(Cl)Cl + C = CC(Cl)Cl + O=CO: -2.9, -9.8, 1.7
- CC(=O)c1nn[nH]n1 + C#N = CC(O)(C#N)c1nn[nH]n1: -41.4, 7.0, -1.2
- CC(=O)c1nn[nH]n1 + CO = COC(C)(O)c1nn[nH]n1: -41.0, 14.9, -2.6
- CC(=O)c1nn[nH]n1 + NO = CC(=NO)c1nn[nH]n1 + O: -51.6, -45.0, 7.9
- CC(=O)c1nn[nH]n1 + ClCl = O=C(CCl)c1nn[nH]n1 + Cl: -97.1, -94.7, 16.6
- CC(=O)c1nn[nH]n1 + O = CC(O)(O)c1nn[nH]n1: -24.7, 25.1, -4.4
- CC(=O)c1nn[nH]n1 + C = CC + O=Cc1nn[nH]n1: 45.5, 43.5, -7.6
- CC(=O)c1nn[nH]n1 + [H][H] = CC(O)c1nn[nH]n1: -69.4, -31.7, 5.6
- C[Si](C)(C)CBCN + ClCl = C[Si](C)(CCl)CBCN + Cl: -107.7, -106.0, 18.6
- C[Si](C)(C)CBCN + ClCl = C[Si](C)(C)C(Cl)BCN + Cl: -108.7, -107.8, 18.9